Deprotonation enthalpies (computed, isolated molecules, 298.15 K, ±0.5 kcal/mol)

OC#Cc1nsc(CCl)n1

| ion formed | atom | deprotonation enthalpy (kcal/mol) |
| --- | --- | --- |
| [O-]C#Cc1nsc(CCl)n1 | O | 313.2 |

OC(=CCl)c1nccs1

| ion formed | atom | deprotonation enthalpy (kcal/mol) |
| --- | --- | --- |
| [O-]C(=CCl)c1nccs1 | O | 338.8 |

OC(=Cc1nncs1)OC1CNc2ccccc21

| ion formed | atom | deprotonation enthalpy (kcal/mol) |
| --- | --- | --- |
| [O-]C(=Cc1nncs1)OC1CNc2ccccc21 | O | 327.2 |
| OC(=Cc1nncs1)OC1C[N-]c2ccccc21 | N | 355.0 |

OC(Br)Oc1cnc[nH]1

| ion formed | atom | deprotonation enthalpy (kcal/mol) |
| --- | --- | --- |
| OC(Br)Oc1cnc[n-]1 | N | 323.3 |

OC(C1CCCC1)C1CCCOC1

| ion formed | atom | deprotonation enthalpy (kcal/mol) |
| --- | --- | --- |
| [O-]C(C1CCCC1)C1CCCOC1 | O | 366.3 |